## Bonds broken and formed (calculated, isolated molecules, 298.15 K, bond dissociation enthalpies in kcal/mol, ±0.6 kcal/mol)

C#CCC(=O)N=C[Si](C)(C)C + bromine, BrBr -> C[Si](C)(C)C=NC(=O)CBr + bromoacetylene, C#CBr: ΔH 6.0 kcal/mol
  broken: C-C in C#CCC(=O)N=C[Si](C)(C)C 118.4, Br-Br in bromine, BrBr 46.0
  formed: C-Br in C[Si](C)(C)C=NC(=O)CBr 63.1, C-Br in bromoacetylene, C#CBr 95.3

C#CCC=NC(=O)CB(O)O + methane, C -> CC(=O)CB(O)O + C#CCC=N: ΔH 5.2 kcal/mol
  broken: C-N in C#CCC=NC(=O)CB(O)O 78.0, C-H in methane, C 104.7
  formed: C-C in CC(=O)CB(O)O 86.2, N-H in C#CCC=N 91.3